**Proton affinities of COCCCS(C)=O (calculated, gas phase, 298.15 K, machine-learned potential, ±0.5 kcal/mol)**

| ion formed | atom | proton affinity (kcal/mol) |
| --- | --- | --- |
| COCCCS(C)=[OH+] | O | 226.0 |